## Bonds broken and formed (calculated, gas phase, 298.15 K, bond dissociation enthalpies in kJ/mol, ±2 kJ/mol)

CC(=O)OCC=CCS + hydrogen bromide, Br → CC(=O)OCC=CBr + methanethiol, CS: ΔH 33.2 kJ/mol
  broken: C-C in CC(=O)OCC=CCS 401.2, Br-H in hydrogen bromide, Br 364.7
  formed: C-Br in CC(=O)OCC=CBr 336.0, C-H in methanethiol, CS 396.7

NCCS(=O)(=O)NCC(N)=O + hydrogen fluoride, F → NC(=O)CF + NCCS(N)(=O)=O: ΔH 36.4 kJ/mol
  broken: C-N in NCCS(=O)(=O)NCC(N)=O 365.6, F-H in hydrogen fluoride, F 570.3
  formed: C-F in NC(=O)CF 455.2, N-H in NCCS(N)(=O)=O 444.3

CC(=O)Nc1cccc(NC(=O)CC(N)=O)c1 + water, O → methanol, CO + NC(=O)CC(=O)Nc1cccc(NC=O)c1: ΔH 86.7 kJ/mol
  broken: C-C in CC(=O)Nc1cccc(NC(=O)CC(N)=O)c1 366.9, O-H in water, O 496.4
  formed: C-O in methanol, CO 384.1, C-H in NC(=O)CC(=O)Nc1cccc(NC=O)c1 392.5

COCCN(C)[N+](=O)[O-] + chlorine, ClCl → COCCl + CN(CCl)[N+](=O)[O-]: ΔH -94.2 kJ/mol
  broken: C-C in COCCN(C)[N+](=O)[O-] 336.1, Cl-Cl in chlorine, ClCl 242.0
  formed: C-Cl in COCCl 349.0, C-Cl in CN(CCl)[N+](=O)[O-] 323.3